Reaction enthalpies from bond strengths (computed, gas phase, 298.15 K, bond dissociation enthalpies in kcal/mol, ±0.5 kcal/mol)

O=C(CBr)NCCO + C → CC(O)CNC(=O)CBr + [H][H]: ΔH 8.3 kcal/mol
  broken: C-H in O=C(CBr)NCCO 92.7, C-H in C 104.7
  formed: C-C in CC(O)CNC(=O)CBr 85.0, H-H in [H][H] 104.1

O=C(CBr)NC[N+](=O)[O-] + [H][H] → Br + CC(=O)NC[N+](=O)[O-]: ΔH -16.5 kcal/mol
  broken: Br-C in O=C(CBr)NC[N+](=O)[O-] 65.2, H-H in [H][H] 104.1
  formed: Br-H in Br 87.2, C-H in CC(=O)NC[N+](=O)[O-] 98.6